# Enthalpies of isomers, computed (gas phase, 298.15 K)

## C9H18FNO (±0.2 kcal/mol)

| isomer | ΔH relative to the lowest isomer listed (kcal/mol) |
| --- | --- |
| CCO[C@H]1C[C@H](F)CC[C@H]1NC | 0.0 |
| CCO[C@H]1C[C@@H](F)CC[C@@H]1NC | 0.2 |
| CCO[C@H]1C[C@H](F)CC[C@@H]1NC | 1.2 |
| CCO[C@H]1C[C@@H](F)CC[C@H]1NC | 2.5 |

## C17H27F2N3O (±0.3 kcal/mol)

| isomer | ΔH relative to the lowest isomer listed (kcal/mol) |
| --- | --- |
| CCOc1cn[nH]c1N(C)[C@H]1CC[C@H](C(F)F)[C@H]2CCC[C@@H]2C1 | 0.0 |
| CCOc1cn[nH]c1N(C)[C@H]1CC[C@H](C(F)F)[C@H]2CCC[C@H]2C1 | 0.3 |
| CCOc1cn[nH]c1N(C)[C@H]1CC[C@H](C(F)F)[C@@H]2CCC[C@@H]2C1 | 1.7 |
| CCOc1cn[nH]c1N(C)[C@H]1CC[C@@H](C(F)F)[C@H]2CCC[C@H]2C1 | 2.1 |

## C4H6O3 (±0.3 kcal/mol)

| isomer | ΔH relative to the lowest isomer listed (kcal/mol) |
| --- | --- |
| CC(=O)O/C=C\O | 0.0 |
| CC(=O)[C@H]1O[C@H]1O | 16.7 |
| O=C/C=C/COO | 74.9 |
| CC(=O)C/C=[O+]\[O-] | 88.9 |

## C8H18N2 (±0.2 kcal/mol)

| isomer | ΔH relative to the lowest isomer listed (kcal/mol) |
| --- | --- |
| C[C@H]1CCNC[C@@H]1N(C)C | 0.0 |
| C[C@H]1CCNC[C@H]1N(C)C | 1.9 |

## C16H24FNO3S2 (±0.3 kcal/mol)

| isomer | ΔH relative to the lowest isomer listed (kcal/mol) |
| --- | --- |
| C[C@H]1C[C@H]2[C@H](C#C[C@@H]3CN[C@H](F)C[C@H]3S(C)(=O)=O)CSC[C@@H]2O1 | 0.0 |
| C[C@H]1C[C@H]2[C@@H](CSC[C@H]2C#C[C@@H]2CN[C@@H](F)C[C@H]2S(C)(=O)=O)O1 | 3.1 |
| C[C@H]1C[C@H]2[C@@H](C#C[C@@H]3CN[C@H](F)C[C@@H]3S(C)(=O)=O)CSC[C@@H]2O1 | 4.1 |
| C[C@H]1C[C@H]2[C@@H](C#C[C@@H]3CN[C@H](F)C[C@@H]3S(C)(=O)=O)CSC[C@H]2O1 | 4.1 |

## C12H14ClNO2 (±0.7 kcal/mol)

| isomer | ΔH relative to the lowest isomer listed (kcal/mol) |
| --- | --- |
| COc1cc(NC(C)=O)cc2c1C[C@H](Cl)C2 | 0.0 |
| CC(=O)CCN(C=O)Cc1ccc(Cl)cc1 | 4.2 |
| CN(C)/C(O)=C/C(=O)Cc1ccc(Cl)cc1 | 8.0 |
| C=C[C@H](CCl)OC(=O)Cc1ccc(N)cc1 | 13.0 |
| COC(CCCl)(OC)c1ccc(C#N)cc1 | 28.8 |
| O=[N+]([O-])c1ccc([C@H](Cl)CCC2CC2)cc1 | 86.5 |